## Dissociation curves (calculated, gas phase, molecules kept rigid in the shapes that they have in contact, zero with the same shapes far apart, from a machine-learned potential, ±0.4 kJ/mol)

### CCCB(O)O and CNC (dimethylamine), H···N

| distance (Å) | energy (kJ/mol) |
| --- | --- |
| 1.43 | -15 |
| 1.63 | -40 |
| 1.83 | -46 |
| 2.03 | -43 |
| 2.23 | -37 |
| 2.53 | -28 |
| 2.83 | -20 |
| 3.33 | -12 |
| 3.83 | -7 |
| 4.83 | -3 |
| 5.83 | -2 |
| 7.83 | -1 |

### C=C=CS and CN (methylamine), S···N

| distance (Å) | energy (kJ/mol) |
| --- | --- |
| 2.98 | -13 |
| 3.18 | -23 |
| 3.38 | -26 |
| 3.58 | -24 |
| 3.78 | -21 |
| 4.08 | -16 |
| 4.38 | -12 |
| 4.88 | -7 |
| 5.38 | -4 |
| 6.38 | -1 |
| 7.38 | -1 |
| 9.38 | 0 |